Isomers (calculated, isolated molecules, 298.15 K, ±0.013 eV)

C14H11NO2:

isomer	ΔH relative to the lowest isomer listed (eV)
C#CC/C(O)=C/C(=O)Cc1ccc(C#N)cc1	0.000
C#CC/C(O)=C\C(=O)Cc1ccc(C#N)cc1	0.353

C13H14O:

isomer	ΔH relative to the lowest isomer listed (eV)
CC(=O)C/C=C/C=C/c1ccccc1	0.000
CC(=O)C/C=C\C=C\c1ccccc1	0.024
CC(=O)C/C=C/C=C\c1ccccc1	0.100
CC(=O)C/C=C\C=C/c1ccccc1	0.140

C14H23ClN4O2Si:

isomer	ΔH relative to the lowest isomer listed (eV)
CC(=O)Nc1cc(Cl)nc2c1N[C@@H]([Si](C)(C)CN(C)C)[C@H]2O	0.000
CC(=O)Nc1cc(Cl)nc2c1N[C@@H]([Si](C)(C)CN(C)C)[C@@H]2O	0.116

C13H16F2O7S:

isomer	ΔH relative to the lowest isomer listed (eV)
CC(=O)C[C@@](O[C@@H]1CS[C@](OC=O)(C(=O)O)C1)(C(C)=O)C(F)F	0.000
CC(=O)C[C@@](O[C@H]1CS[C@@](OC=O)(C(=O)O)C1)(C(C)=O)C(F)F	0.039
CC(=O)C[C@@](O[C@@H]1CS[C@@](OC=O)(C(=O)O)C1)(C(C)=O)C(F)F	0.088
CC(=O)C[C@@](O[C@H]1CS[C@](OC=O)(C(=O)O)C1)(C(C)=O)C(F)F	0.095